**Enthalpies of isomers of C14H23F4N5O (calculated, isolated molecules, 298.15 K, from a machine-learned potential, ±0.3 kcal/mol)**

| isomer | enthalpy above the lowest of these (kcal/mol) |
| --- | --- |
| O=C(N[C@H]1CN1)N[C@H]1C[C@H]2CCN[C@@H](C(F)F)N[C@H]2C[C@H]1C(F)F | 0.0 |
| O=C(N[C@H]1CN1)N[C@H]1C[C@@H]2CCN[C@H](C(F)F)N[C@H]2C[C@@H]1C(F)F | 1.5 |
| O=C(N[C@H]1CN1)N[C@H]1C[C@H]2CCN[C@@H](C(F)F)N[C@H]2C[C@@H]1C(F)F | 3.7 |
| O=C(N[C@H]1CN1)N[C@H]1C[C@H]2CCN[C@H](C(F)F)N[C@H]2C[C@H]1C(F)F | 4.3 |